Geometry (computed, isolated molecules, Å, at the energy minimum)

33
C10H17ClFN3O
H 2.1515 1.1804 -2.4116
C -1.5396 1.0779 1.4206
F 2.6104 -0.4994 -0.4814
H 1.8406 -2.3646 0.5513
N 2.1556 -1.3982 2.2955
H -0.8827 1.6782 2.0821
H 0.9949 0.6433 1.1289
Cl -2.1470 2.9534 -0.9513
C -0.9024 0.7262 0.0810
O -2.6524 0.7775 1.7646
C 0.2114 1.9638 -1.8572
C 1.5419 1.3077 -1.5178
H -0.6522 -3.0705 0.4484
H -0.3315 1.3866 -2.6061
H -2.4575 -2.2294 -0.8293
H -0.0933 2.7166 0.1186
H 2.1026 1.9418 -0.8263
C -0.6200 2.0802 -0.5956
H -2.8038 0.2606 -0.8023
N 1.3268 -2.1323 1.3931
C -1.9181 -1.5799 -0.1413
C 0.1731 -1.3389 1.0155
C 1.3354 -0.0345 -0.8562
H 0.3706 2.9577 -2.2719
H -2.4888 -1.5282 0.7916
C -1.8129 -0.1859 -0.7426
C 0.4595 0.0399 0.3869
H 2.5802 -2.0659 2.9221
H -1.4233 -0.2703 -1.7578
N -0.5823 -2.1346 0.0680
H -0.3815 -1.1567 1.9481
H 0.9389 -0.7727 -1.5528
H 2.8958 -0.9299 1.7852

Structure: NN[C@@H]1NCC[C@@]2(C=O)[C@@H]1[C@H](F)CC[C@H]2Cl

33
C10H17ClFN3O
C -1.0400 0.0976 -0.3126
H -0.7850 -0.2653 3.5921
H 1.6602 1.2848 -1.7299
C 0.1971 0.1340 -2.5321
H 3.9978 -1.5680 -0.3218
N 2.7363 -0.1250 0.1584
H -1.9214 0.5223 -2.2432
N 1.4763 0.2917 -1.8459
H -3.0863 0.6427 0.0865
N 3.8594 -0.6010 -0.5815
H -0.4661 1.2804 2.8148
O -2.6246 -1.7117 -0.4929
C -1.4710 -1.3564 -0.5239
C 1.4712 -0.3214 -0.5143
H 1.2916 -0.3277 2.2234
H -2.8602 0.7403 2.5673
H 0.2588 0.6333 -3.4981
C 0.3082 -0.3888 1.7631
C -0.9733 0.6991 -1.7298
Cl -1.8589 2.5497 0.6447
H 0.0574 -0.9291 -2.7383
C -2.1157 0.7645 0.5573
C 0.3395 0.2148 0.3688
H 2.8880 0.8661 0.3086
H 3.6421 -0.5673 -1.5737
H 0.5294 1.2880 0.5016
H -0.8472 1.7791 -1.6365
F 0.0209 -1.7604 1.6354
H 1.3558 -1.3981 -0.6624
H -2.4723 -0.8366 1.8990
C -2.1312 0.1967 1.9688
C -0.7581 0.2446 2.6297
H -0.6787 -2.0730 -0.7823

Structure: NN[C@@H]1NCC[C@@]2(C=O)[C@H]1[C@H](F)CC[C@H]2Cl

27
C7H15N3OS
H -1.5781 -0.3367 -3.1831
C 0.1039 0.7882 1.5460
H -0.1840 -0.7731 -3.9484
C 0.6338 0.5466 0.1300
H -2.9608 1.9133 -0.1853
H 0.8566 1.3665 2.0839
H 0.8884 1.5164 -0.3091
C -0.3597 -0.1488 -0.8157
C 1.9181 -0.2837 0.2582
H 0.0363 1.0295 -2.3960
C -0.0596 -0.5315 2.2900
O 1.1829 -1.1967 2.3968
H 2.2606 -0.5779 -0.7341
H -1.3395 2.3092 -0.7453
H 2.6513 -2.0263 1.2981
H -0.7953 -1.1671 1.7795
N 0.1275 0.0416 -2.1685
C -1.9179 1.6078 -0.1452
H 1.0344 -2.2308 0.6216
S -1.4271 1.7691 1.6082
N -1.7565 0.2852 -0.6771
H -2.2906 -0.3776 -0.1326
C 1.7059 -1.5199 1.1180
H -0.3540 -1.2251 -0.6543
N -0.6599 -0.7510 -3.0585
H 2.6951 0.3291 0.7188
H -0.4116 -0.3563 3.3042

Structure: NN[C@@H]1NCS[C@H]2COCC[C@@H]12

27
C7H15N3OS
H -2.7543 -2.0551 0.5673
C 1.1534 0.2410 0.5453
C -0.9465 -0.8271 -0.4661
H 0.4519 -3.2864 1.3776
H 0.6709 2.9521 0.2165
O 2.1399 1.9988 -0.8705
H 2.6580 1.6982 1.1054
H -0.3872 -1.8621 1.9782
H 3.2163 0.5014 -0.0797
H -1.1599 1.7587 -0.6941
H -0.0758 -2.6476 -0.8152
C 0.2046 -2.2522 1.1507
C 2.3736 1.1250 0.2164
C 0.2496 0.1130 -0.6792
H -3.7380 -0.8499 0.0506
H 0.8179 3.3957 -1.4855
N -0.5725 -2.1906 -0.0613
N -3.0237 -1.0875 0.7254
S 1.7964 -1.3666 1.0885
H -1.4607 -0.0680 1.3537
H 0.8635 -0.3391 -1.4628
H -1.4653 -0.9323 -1.4229
H -0.3475 1.4796 -2.2314
C -0.2039 1.5059 -1.1507
N -1.8999 -0.2493 0.4617
C 0.8407 2.5581 -0.7928
H 0.5984 0.6865 1.3750

Structure: NN[C@@H]1NCS[C@H]2COCC[C@H]12

23
C5H13N3OS
O -2.1978 0.7385 1.5416
H 1.8222 0.9052 -0.5309
C 1.8703 -0.8673 -1.4505
H -2.8866 0.0605 -0.2250
H -0.1152 2.2025 1.5349
H -1.6720 -0.3623 -2.2404
H -0.9324 -1.7409 -1.4316
H 1.2366 -0.0921 2.3277
H 0.4335 -1.3630 0.6410
S 0.6302 -0.4618 -2.7187
H 2.8415 -0.7139 -1.9152
H 1.7763 -1.9197 -1.1816
H -0.6786 1.1851 -0.5945
H -2.0775 -1.1710 0.7422
N 1.7614 -0.0682 -0.2509
H -1.4420 0.5479 2.1151
C -0.8110 -0.6771 -1.6517
C -2.0355 -0.1190 0.4321
H 1.4790 2.0104 1.1676
C 0.4965 -0.2852 0.4544
C -0.7440 0.1211 -0.3491
N 0.5041 0.3322 1.7752
N 0.7410 1.7383 1.8084

Structure: NN[C@@H]1NCSC[C@H]1CO

38
C13H18FN5O
O -3.3665 -2.4867 -0.0312
N 1.2984 2.8684 -0.8751
N -2.8602 1.1811 -1.2933
C 0.2215 2.5633 -0.2024
H -0.4880 -1.9056 -0.3558
N -2.1990 0.0198 -0.7814
C 3.5164 2.0078 -1.6903
C 0.9141 0.3559 0.3644
C -2.1593 0.1032 0.6664
H 0.7002 -0.7023 2.1834
C 2.2008 1.8893 -0.9742
F -0.6958 3.5389 -0.0895
C -2.8448 -2.2788 1.0536
H -3.8329 0.9765 -1.4925
H -2.6906 -0.8298 -1.0378
H 1.6825 -1.5166 0.9792
H -1.6336 -1.0724 2.3379
N -3.1909 -2.9899 2.1543
C 0.7713 -0.9357 1.1159
H 5.0297 0.4113 -1.8395
H 3.5515 0.1350 -2.7550
N -1.2818 1.1818 1.1198
H 3.0548 -1.2342 -0.8790
H 3.9352 -0.1981 0.2359
H -1.8008 2.0463 1.0638
H 4.2201 2.5777 -1.0777
C -0.0683 1.3475 0.4261
H -3.8894 -3.7046 2.0615
H -2.4129 1.4317 -2.1634
H 3.4243 2.5209 -2.6454
C 3.2823 -0.1954 -0.6417
H -0.2822 -2.7983 1.1456
H -2.7894 -2.8038 3.0517
C 2.0573 0.6434 -0.3810
C -0.4286 -1.8002 0.7268
C 3.9494 0.5386 -1.8236
C -1.7505 -1.2473 1.2656
H -3.1441 0.3614 1.0779

Structure: NN[C@@H]1Nc2c(F)nc3c(c2CC[C@@H]1C(N)=O)CCC3